## Computed conformers (gas phase, atoms numbered as in the SMILES, hydrogens last, ±0.1 kcal/mol)

### O=[N+]([O-])c1nn[nH]c1O[C@H](O)S(=O)(=O)[C@]12CCCCN[C@H]1NCC2

conformer	shape	energy above the lowest (kcal/mol)
1	O1-N2-C4-N5 9°; N7-C8-O9-C10 -60°; C8-O9-C10-O11 -139°; O9-C10-O11-H27 -53°; O9-C10-S12-O13 -34°; hydrogen bond N7-H···O13 1.98 Å; hydrogen bond O11-H···N20 1.73 Å	0.00
2	O1-N2-C4-N5 164°; N7-C8-O9-C10 -105°; C8-O9-C10-O11 -134°; O9-C10-O11-H27 71°; O9-C10-S12-O13 -36°; hydrogen bond O11-H···O1 2.24 Å	3.34
3	O1-N2-C4-N5 5°; N7-C8-O9-C10 112°; C8-O9-C10-O11 -63°; O9-C10-O11-H27 -81°; O9-C10-S12-O13 -157°; hydrogen bond O11-H···O14 2.08 Å	3.47
4	O1-N2-C4-N5 0°; N7-C8-O9-C10 -43°; C8-O9-C10-O11 52°; O9-C10-O11-H27 -155°; O9-C10-S12-O13 35°; hydrogen bond N7-H···O11 2.20 Å; hydrogen bond O11-H···O14 2.03 Å	4.53

### C=CC[C@H](C=C)C[C@H](C=C)[Si](C)(C)C

conformer	shape	energy above the lowest (kcal/mol)
1	C1-C2-C3-C4 -117°; C2-C3-C4-C5 -62°; C3-C4-C5-C6 120°; C3-C4-C7-C8 -62°; C4-C7-C8-C9 -56°	0.00
2	C1-C2-C3-C4 -111°; C2-C3-C4-C5 72°; C3-C4-C5-C6 -124°; C3-C4-C7-C8 -56°; C4-C7-C8-C9 -58°	0.76
3	C1-C2-C3-C4 -129°; C2-C3-C4-C5 -172°; C3-C4-C5-C6 -7°; C3-C4-C7-C8 69°; C4-C7-C8-C9 -78°	1.29
4	C1-C2-C3-C4 -113°; C2-C3-C4-C5 65°; C3-C4-C5-C6 119°; C3-C4-C7-C8 -166°; C4-C7-C8-C9 -151°	1.83

### C=CC[C@H](C=C)C[C@@H](C=C)[Si](C)(C)C

conformer	shape	energy above the lowest (kcal/mol)
1	C1-C2-C3-C4 123°; C2-C3-C4-C5 -62°; C3-C4-C5-C6 126°; C3-C4-C7-C8 -172°; C4-C7-C8-C9 63°	0.00
2	C1-C2-C3-C4 117°; C2-C3-C4-C5 63°; C3-C4-C5-C6 115°; C3-C4-C7-C8 -170°; C4-C7-C8-C9 65°	0.36
3	C1-C2-C3-C4 120°; C2-C3-C4-C5 68°; C3-C4-C5-C6 -114°; C3-C4-C7-C8 -163°; C4-C7-C8-C9 69°	0.87
4	C1-C2-C3-C4 -123°; C2-C3-C4-C5 -177°; C3-C4-C5-C6 125°; C3-C4-C7-C8 55°; C4-C7-C8-C9 69°	1.35
5	C1-C2-C3-C4 -120°; C2-C3-C4-C5 -66°; C3-C4-C5-C6 125°; C3-C4-C7-C8 53°; C4-C7-C8-C9 66°	2.09

### C=C[C@H](Cl)S/C=C/CO

conformer	shape	energy above the lowest (kcal/mol)
1	C1-C2-C3-Cl4 5°; C2-C3-S5-C6 59°; C3-S5-C6-C7 -164°; C6-C7-C8-O9 115°; C7-C8-O9-H18 -55°	0.00
2	C1-C2-C3-Cl4 -118°; C2-C3-S5-C6 -178°; C3-S5-C6-C7 150°; C6-C7-C8-O9 -116°; C7-C8-O9-H18 56°	0.01
3	C1-C2-C3-Cl4 -117°; C2-C3-S5-C6 62°; C3-S5-C6-C7 -144°; C6-C7-C8-O9 -125°; C7-C8-O9-H18 58°	0.14
4	C1-C2-C3-Cl4 9°; C2-C3-S5-C6 -168°; C3-S5-C6-C7 145°; C6-C7-C8-O9 124°; C7-C8-O9-H18 -57°	0.16
5	C1-C2-C3-Cl4 -119°; C2-C3-S5-C6 -178°; C3-S5-C6-C7 141°; C6-C7-C8-O9 -2°; C7-C8-O9-H18 -65°	0.23

### C=C[C@H](Cl)S/C=C\CO

conformer	shape	energy above the lowest (kcal/mol)
1	C1-C2-C3-Cl4 7°; C2-C3-S5-C6 60°; C3-S5-C6-C7 151°; C6-C7-C8-O9 -130°; C7-C8-O9-H18 61°	0.00
2	C1-C2-C3-Cl4 -120°; C2-C3-S5-C6 -175°; C3-S5-C6-C7 -150°; C6-C7-C8-O9 131°; C7-C8-O9-H18 -61°	0.37
3	C1-C2-C3-Cl4 -119°; C2-C3-S5-C6 -177°; C3-S5-C6-C7 151°; C6-C7-C8-O9 -134°; C7-C8-O9-H18 61°	0.39
4	C1-C2-C3-Cl4 -118°; C2-C3-S5-C6 53°; C3-S5-C6-C7 102°; C6-C7-C8-O9 -115°; C7-C8-O9-H18 68°	0.69

### CC(=O)CC(=O)OCC(F)(F)F

conformer	shape	energy above the lowest (kcal/mol)
1	C1-C2-C4-C5 -179°; C2-C4-C5-O6 -98°; C4-C5-O7-C8 -174°; C5-O7-C8-C9 179°; O7-C8-C9-F10 -180°	0.00
2	C1-C2-C4-C5 -179°; C2-C4-C5-O6 -97°; C4-C5-O7-C8 -177°; C5-O7-C8-C9 -106°; O7-C8-C9-F10 -61°	0.09
3	C1-C2-C4-C5 72°; C2-C4-C5-O6 -3°; C4-C5-O7-C8 177°; C5-O7-C8-C9 -101°; O7-C8-C9-F10 -62°	0.38
4	C1-C2-C4-C5 -65°; C2-C4-C5-O6 2°; C4-C5-O7-C8 179°; C5-O7-C8-C9 180°; O7-C8-C9-F10 61°	0.52
5	C1-C2-C4-C5 -60°; C2-C4-C5-O6 -13°; C4-C5-O7-C8 178°; C5-O7-C8-C9 179°; O7-C8-C9-F10 -60°	0.59